(AgF)2 clusters (±0.5 kcal/mol), computed

| isomer | shape | neighbours per atom | relative energy (kcal/mol) |
| --- | --- | --- | --- |
| A | flat | 2.0 | 0 |
| B | flat | 1.5 | 11 |
| C | flat | 1.5 | 94 |

Isomer A (Å):
atom,x,y,z
Ag,-1.323,1.363,0.416
F,-1.347,1.468,-1.762
F,0.670,0.476,0.466
Ag,0.645,0.578,-1.713

Neighbours:
Ag: 2 with 2 F
F: 2 with 2 Ag

Isomer B (Å):
Ag (-0.79, 0.09, -1.05); F (1.12, 0.88, -0.97); F (-2.59, -0.57, -1.42); Ag (0.67, 1.31, -3.00)

Neighbours:
Ag: 1 with 2 F, 1 with 1 F
F: 1 with 2 Ag, 1 with 1 Ag

Isomer C (Å):
Ag -1.857 -1.394 -3.000
F 0.376 -4.223 0.082
F 1.785 -3.029 -0.578
Ag -0.219 -2.744 -1.407

Neighbours:
Ag: 1 with 1 Ag, 1 with 1 Ag and 2 F
F: 2 with 1 Ag


(AlCl3)4 clusters (machine-learned potential, ±0.05 eV)

| isomer | shape | neighbours per atom | relative energy (eV) |
| --- | --- | --- | --- |
| A | compact | 2.0 | 0.0 |
| B | compact | 2.2 | 0.1 |
| C | long | 2.2 | 0.1 |
| D | compact | 2.0 | 0.2 |

Isomer A (Å):
Cl -0.504 -0.964 0.814
Cl -4.178 -1.428 1.087
Al -1.078 0.869 1.583
Cl 0.241 2.422 1.894
Cl -2.131 0.360 3.517
Cl -5.040 -1.781 4.377
Al -4.043 0.066 -0.586
Cl -5.891 0.961 -0.834
Cl -4.096 1.552 6.103
Cl -5.417 1.347 2.825
Cl -3.054 3.748 3.406
Al -3.650 1.901 4.121
Cl -7.614 -1.160 1.894
Cl -2.762 1.683 0.338
Al -5.718 -0.872 2.647
Cl -3.020 -0.850 -2.122

Neighbours:
Al: 4 with 4 Cl
Cl: 8 with 1 Al, 4 with 2 Al

Isomer B (Å):
Al (1.77, -0.23, -0.06); Al (-0.58, 1.94, -0.48); Cl (-0.23, 3.97, -0.74); Cl (3.75, -0.19, -0.67); Cl (1.20, 1.56, 1.07); Cl (0.94, -1.94, 0.76); Cl (-2.02, 1.07, 0.90); Cl (0.43, 0.41, -1.77); Al (-3.56, -2.02, -2.87); Al (-3.63, 0.51, -0.86); Cl (-2.43, 1.87, -2.08); Cl (-4.66, -3.77, -2.85); Cl (-4.83, -0.22, -2.79); Cl (-1.98, -1.76, -4.18); Cl (-5.28, 1.03, 0.27); Cl (-2.78, -1.57, -0.79)

Neighbours:
Al: 2 with 4 Cl, 2 with 5 Cl
Cl: 6 with 1 Al, 6 with 2 Al

Isomer C (Å):
atom,x,y,z
Al,-2.464,0.392,-0.087
Al,0.178,2.207,0.490
Cl,0.178,3.484,2.124
Cl,-4.358,0.914,0.554
Cl,-1.477,2.222,-1.015
Cl,-2.164,-1.213,-1.356
Cl,1.814,0.868,-0.057
Cl,-0.988,0.421,1.549
Al,5.703,3.716,-1.988
Al,2.736,2.365,-1.774
Cl,2.227,1.125,-3.356
Cl,7.118,2.824,-3.200
Cl,3.803,4.070,-3.047
Cl,6.198,5.292,-0.743
Cl,1.333,3.821,-0.952
Cl,4.698,2.108,-0.729

Neighbours:
Al: 2 with 4 Cl, 2 with 5 Cl
Cl: 6 with 1 Al, 6 with 2 Al


(KBr)2 clusters (±0.5 kcal/mol)

isomer  shape  neighbours per atom  relative energy (kcal/mol)
A       flat   2.0                  0
B       flat   1.5                  24

Isomer A (Å):
4
K2Br2
Br     -0.762      0.654     -1.007
Br     -2.800     -2.853      0.907
K      -0.559     -2.352     -1.042
K      -3.026      0.149      0.912

Neighbours:
Br: 2 with 2 K
K: 2 with 2 Br

Isomer B (Å):
K 0.454 -4.271 -2.631
Br -2.023 3.742 -0.840
Br 0.611 -1.457 -2.104
K -0.414 1.416 -1.438

Neighbours:
Br: 1 with 1 K, 1 with 2 K
K: 1 with 1 Br, 1 with 2 Br


(MgF2)2 clusters (from a machine-learned potential, ±0.5 kcal/mol)

isomer	shape	neighbours per atom	relative energy (kcal/mol)
A	flat	2.0	0
B	long	2.3	14
C	long	2.0	128
D	flattened	1.7	254

Isomer A (Å):
F (-4.32, 0.99, 0.44); F (-1.68, -0.67, -0.91); F (-0.96, 1.42, 0.20); F (1.68, -0.26, -1.09); Mg (-2.67, 0.66, -0.01); Mg (0.03, 0.09, -0.69)

Neighbours:
F: 2 with 1 Mg, 2 with 2 Mg
Mg: 2 with 3 F

Isomer B (Å):
6
Mg2F4
F      -1.081     -1.349      1.583
Mg      0.677     -0.931      0.695
F      -0.311      0.801      0.422
F       2.336     -1.299      1.115
F      -0.461     -1.386     -0.903
Mg     -1.636     -0.420      0.111

Neighbours:
F: 3 with 2 Mg, 1 with 1 Mg
Mg: 1 with 4 F, 1 with 3 F

Isomer C (Å):
Mg -1.463 0.098 -0.120
F 0.118 1.006 -0.544
F -2.359 -1.254 -1.062
F -0.732 0.077 1.604
Mg 0.895 1.000 1.204
F -3.222 0.435 -0.677

Neighbours:
F: 2 with 2 Mg, 2 with 1 Mg
Mg: 1 with 4 F, 1 with 2 F


(NaOH)3 clusters (±0.5 kcal/mol)

| isomer | shape | neighbours per atom | relative energy (kcal/mol) |
| --- | --- | --- | --- |
| A | flat | 2.0 | 0 |
| B | flattened | 2.2 | 2 |
| C | flattened | 2.4 | 3 |
| D | long | 2.0 | 52 |
| E | compact | 2.0 | 53 |
| F | flat | 1.8 | 54 |

Isomer A (Å):
9
Na3H3O3
Na     -1.137     -1.634     -2.002
H      -3.826     -0.908     -2.158
H      -1.357      1.437      2.181
O       0.697     -1.430     -0.945
Na     -2.941      0.458      0.105
O      -1.317      0.876      1.410
O      -3.042     -0.767     -1.632
H       1.523     -1.844     -1.184
Na      0.414     -0.148      0.725

Neighbours:
H: 3 with 1 O
Na: 3 with 2 O
O: 3 with 1 H and 2 Na

Isomer B (Å):
9
Na3H3O3
O      -2.140     -1.599      0.194
H      -3.030     -1.708      0.519
O       0.935     -1.110     -0.916
O       1.089      0.339      2.051
Na     -0.310     -1.107      1.245
Na     -1.102     -1.453     -1.592
H       1.113      0.768      2.902
Na      2.011      0.413      0.198
H       1.523     -1.807     -1.208

Neighbours:
H: 3 with 1 O
Na: 2 with 2 O, 1 with 3 O
O: 2 with 1 H and 2 Na, 1 with 1 H and 3 Na

Isomer C (Å):
H 1.440 -0.473 -2.635
H 0.582 1.198 1.684
O -0.721 -1.937 0.083
Na 1.279 -1.237 0.197
H -1.285 -2.680 0.274
O 1.342 -0.039 -1.790
O 0.831 0.965 0.792
Na -0.702 0.038 -0.688
Na 2.006 1.683 -0.789

Neighbours:
H: 3 with 1 O
Na: 2 with 3 O, 1 with 2 O
O: 2 with 1 H and 3 Na, 1 with 1 H and 2 Na


(SnO)8 clusters (±0.05 eV)

| isomer | shape | neighbours per atom | relative energy (eV) |
| --- | --- | --- | --- |
| A | compact | 3.0 | 0.0 |
| B | compact | 3.0 | 0.2 |
| C | compact | 3.1 | 0.3 |
| D | compact | 2.9 | 0.8 |
| E | compact | 3.0 | 1.0 |
| F | round | 2.9 | 1.1 |
| G | compact | 2.9 | 1.1 |
| H | compact | 2.9 | 1.3 |

Isomer A (Å):
atom,x,y,z
O,-0.593,-0.744,2.176
O,-1.586,0.758,-1.935
Sn,-2.637,-0.703,1.549
Sn,2.159,0.391,-0.567
O,1.414,1.904,-1.814
Sn,0.106,-2.210,0.866
Sn,-1.118,-1.253,-1.946
Sn,-2.612,2.140,-0.680
O,-1.787,-1.776,-0.028
O,1.061,1.598,0.804
O,-0.878,3.208,-1.183
Sn,-0.276,1.323,2.352
Sn,-0.329,2.122,-2.942
O,0.644,-0.996,-0.774
O,-1.971,1.240,1.063
Sn,1.015,3.383,-0.321

Neighbours:
O: 8 with 3 Sn
Sn: 8 with 3 O

Isomer B (Å):
atom,x,y,z
Sn,-0.877,0.531,2.060
Sn,2.642,0.714,-2.309
O,1.316,2.001,-1.532
O,1.131,0.054,1.702
Sn,1.791,1.861,0.702
O,-1.666,-2.277,-1.516
O,-0.378,1.922,0.577
Sn,2.313,-1.427,0.881
Sn,0.041,-1.304,-2.206
O,-1.775,-0.947,0.826
Sn,-2.841,-0.601,-0.950
O,0.733,-2.008,-0.371
Sn,-0.742,2.353,-1.409
O,2.839,0.140,-0.399
O,-1.175,0.336,-1.787
Sn,-1.003,-2.858,0.417

Neighbours:
O: 8 with 3 Sn
Sn: 6 with 3 O, 1 with 2 O, 1 with 4 O

Isomer C (Å):
16
Sn8O8
O       0.006     -2.729      1.010
Sn     -1.194     -2.584     -0.749
Sn      1.638     -1.575      0.424
O       1.084      1.656     -1.009
Sn     -0.625      2.936     -0.526
Sn      0.225      0.397     -2.452
O      -1.773      1.872      1.001
Sn     -0.994     -1.373      2.236
O      -1.482      1.136     -1.555
O       0.708      2.855      1.372
Sn     -0.507      1.784      2.596
O      -2.078     -1.135      0.477
Sn     -2.975      0.650     -0.213
Sn      2.149      1.587      0.722
O       0.402     -1.319     -1.232
O       0.640     -0.028      1.623

Neighbours:
O: 7 with 3 Sn, 1 with 4 Sn
Sn: 7 with 3 O, 1 with 4 O